**Calculated conformers of CSc1cccc(S)n1 (gas phase, atoms numbered as in the SMILES, hydrogens last, from a machine-learned potential, ±0.1 kcal/mol)**

| conformer | shape | ΔE (kcal/mol) |
| --- | --- | --- |
| 1 | C1-S2-C3-C4 179°; C6-C7-S8-H16 180° | 0.00 |
| 2 | C1-S2-C3-C4 -179°; C6-C7-S8-H16 0° | 0.65 |